**Reaction thermochemistry, calculated (gas phase, 298.15 K, ±4 kJ/mol)**

| reaction | type | heat of reaction (kJ/mol) | Gibbs energy of reaction (kJ/mol) |
| --- | --- | --- | --- |
| C=COB(O)c1nnc(Cc2nn[nH]n2)c(C#N)n1 + ClCl (chlorine) → C=COB(O)c1nnc(C(Cl)c2nn[nH]n2)c(C#N)n1 + Cl (hydrogen chloride) | chlorination of a saturated carbon | -96 | -92 |
| C=COB(O)c1nnc(Cc2nn[nH]n2)c(C#N)n1 + Br (hydrogen bromide) → N#Cc1nc(B(O)OCCBr)nnc1Cc1nn[nH]n1 | addition of hydrogen bromide to the C=C bond | -60 | -14 |
| FCC=Cc1cccc(-c2ccncc2)c1 + ClCl (chlorine) → FC(Cl)C=Cc1cccc(-c2ccncc2)c1 + Cl (hydrogen chloride) | chlorination of a saturated carbon | -129 | -125 |
| FCC=Cc1cccc(-c2ccncc2)c1 + C=CC=C (1,3-butadiene) → FCC1CC=CCC1c1cccc(-c2ccncc2)c1 | Diels-Alder reaction with 1,3-butadiene | -163 | -97 |